Effects of one substituent (computed, isolated molecules, 298.15 K, ±2 kJ/mol)

**Bond dissociation enthalpy**

substituent	molecule	product	bond dissociation enthalpy (kJ/mol)
H	CC(=O)SCC(=O)O	CC(=O)[S] + [CH2]C(=O)O	299
acetoxy	CC(=O)OCC(=O)SCC(=O)O	CC(=O)OCC(=O)[S] + [CH2]C(=O)O	299
4-fluorophenyl	O=C(O)CSC(=O)Cc1ccc(F)cc1	[CH2]C(=O)O + O=C([S])Cc1ccc(F)cc1	300
cyanomethyl	N#CCCC(=O)SCC(=O)O	N#CCCC(=O)[S] + [CH2]C(=O)O	300
methoxy	COCC(=O)SCC(=O)O	COCC(=O)[S] + [CH2]C(=O)O	301
4-pyridyl	O=C(O)CSC(=O)Cc1ccncc1	[CH2]C(=O)O + O=C([S])Cc1ccncc1	301
trifluoromethyl	O=C(O)CSC(=O)CC(F)(F)F	[CH2]C(=O)O + O=C([S])CC(F)(F)F	302
tert-butyl	CC(C)(C)CC(=O)SCC(=O)O	CC(C)(C)CC(=O)[S] + [CH2]C(=O)O	303

**Hydration of the carbonyl group with O**

substituent	molecule	product	reaction enthalpy (kJ/mol)
methoxycarbonyl	COC(=O)C1C=CC=CC1=O	COC(=O)C1C=CC=CC1(O)O	-18
methoxy	COC1C=CC=CC1=O	COC1C=CC=CC1(O)O	-16
trifluoromethoxy	O=C1C=CC=CC1OC(F)(F)F	OC1(O)C=CC=CC1OC(F)(F)F	-15
acetoxy	CC(=O)OC1C=CC=CC1=O	CC(=O)OC1C=CC=CC1(O)O	-15
phenoxy	O=C1C=CC=CC1Oc1ccccc1	OC1(O)C=CC=CC1Oc1ccccc1	-15
propynyl	CC#CC1C=CC=CC1=O	CC#CC1C=CC=CC1(O)O	-13
2-furyl	O=C1C=CC=CC1c1ccco1	OC1(O)C=CC=CC1c1ccco1	-11
amino	NC1C=CC=CC1=O	NC1C=CC=CC1(O)O	-11
mercapto	O=C1C=CC=CC1S	OC1(O)C=CC=CC1S	-10
trifluoromethyl	O=C1C=CC=CC1C(F)(F)F	OC1(O)C=CC=CC1C(F)(F)F	-8
difluoromethyl	O=C1C=CC=CC1C(F)F	OC1(O)C=CC=CC1C(F)F	-8
2-thienyl	O=C1C=CC=CC1c1cccs1	OC1(O)C=CC=CC1c1cccs1	-7
4-pyridyl	O=C1C=CC=CC1c1ccncc1	OC1(O)C=CC=CC1c1ccncc1	-7
fluoromethyl	O=C1C=CC=CC1CF	OC1(O)C=CC=CC1CF	-7
4-nitrophenyl	O=C1C=CC=CC1c1ccc([N+](=O)[O-])cc1	O=[N+]([O-])c1ccc(C2C=CC=CC2(O)O)cc1	-7
4-(trifluoromethyl)phenyl	O=C1C=CC=CC1c1ccc(C(F)(F)F)cc1	OC1(O)C=CC=CC1c1ccc(C(F)(F)F)cc1	-7
vinyl	C=CC1C=CC=CC1=O	C=CC1C=CC=CC1(O)O	-7
phenyl	O=C1C=CC=CC1c1ccccc1	OC1(O)C=CC=CC1c1ccccc1	-7
bromo	O=C1C=CC=CC1Br	OC1(O)C=CC=CC1Br	-7
4-methoxyphenyl	COc1ccc(C2C=CC=CC2=O)cc1	COc1ccc(C2C=CC=CC2(O)O)cc1	-6
4-methylphenyl	Cc1ccc(C2C=CC=CC2=O)cc1	Cc1ccc(C2C=CC=CC2(O)O)cc1	-6
cyclopropyl	O=C1C=CC=CC1C1CC1	OC1(O)C=CC=CC1C1CC1	-6
4-aminophenyl	Nc1ccc(C2C=CC=CC2=O)cc1	Nc1ccc(C2C=CC=CC2(O)O)cc1	-5
isopropenyl	C=C(C)C1C=CC=CC1=O	C=C(C)C1C=CC=CC1(O)O	-5
4-chlorophenyl	O=C1C=CC=CC1c1ccc(Cl)cc1	OC1(O)C=CC=CC1c1ccc(Cl)cc1	-5
4-cyanophenyl	N#Cc1ccc(C2C=CC=CC2=O)cc1	N#Cc1ccc(C2C=CC=CC2(O)O)cc1	-5
cyanomethyl	N#CCC1C=CC=CC1=O	N#CCC1C=CC=CC1(O)O	-5
propargyl	C#CCC1C=CC=CC1=O	C#CCC1C=CC=CC1(O)O	-4
methylthio	CSC1C=CC=CC1=O	CSC1C=CC=CC1(O)O	-4
carboxy	O=C(O)C1C=CC=CC1=O	O=C(O)C1C=CC=CC1(O)O	-4
2-hydroxyethyl	O=C1C=CC=CC1CCO	OCCC1C=CC=CC1(O)O	-3
allyl	C=CCC1C=CC=CC1=O	C=CCC1C=CC=CC1(O)O	-3
hydroxymethyl	O=C1C=CC=CC1CO	OCC1C=CC=CC1(O)O	-1
H	O=C1C=CC=CC1	OC1(O)C=CC=CC1	0
cyclobutyl	O=C1C=CC=CC1C1CCC1	OC1(O)C=CC=CC1C1CCC1	1
ethyl	CCC1C=CC=CC1=O	CCC1C=CC=CC1(O)O	4
isopropyl	CC(C)C1C=CC=CC1=O	CC(C)C1C=CC=CC1(O)O	6
silyl	O=C1C=CC=CC1[SiH3]	OC1(O)C=CC=CC1[SiH3]	10
tert-butyl	CC(C)(C)C1C=CC=CC1=O	CC(C)(C)C1C=CC=CC1(O)O	13
trimethylsilyl	C[Si](C)(C)C1C=CC=CC1=O	C[Si](C)(C)C1C=CC=CC1(O)O	19

**Oxidation of the sulfur atom with hydrogen peroxide with OO**

substituent	molecule	product	reaction enthalpy (kJ/mol)
carbamoyl	CCCSCC(N)=O	CCCS(=O)CC(N)=O + O	-226
hydroxymethyl	CCCSCCO	CCCS(=O)CCO + O	-224
carboxy	CCCSCC(=O)O	CCCS(=O)CC(=O)O + O	-224
methyl	CCCSCC	CCCS(=O)CC + O	-223
ethyl	CCCSCCC	CCCS(=O)CCC + O	-222
mercapto	CCCSCS	CCCS(=O)CS + O	-222
H	CCCSC	CCCS(C)=O + O	-221
isopropyl	CCCSCC(C)C	CCCS(=O)CC(C)C + O	-221
amino	CCCSCN	CCCS(=O)CN + O	-221
aminomethyl	CCCSCCN	CCCS(=O)CCN + O	-221
hydroxy	CCCSCO	CCCS(=O)CO + O	-220
ethynyl	C#CCSCCC	C#CCS(=O)CCC + O	-220
benzyl	CCCSCCc1ccccc1	CCCS(=O)CCc1ccccc1 + O	-219
cyclopropyl	CCCSCC1CC1	CCCS(=O)CC1CC1 + O	-219
phenyl	CCCSCc1ccccc1	CCCS(=O)Cc1ccccc1 + O	-219
tert-butyl	CCCSCC(C)(C)C	CCCS(=O)CC(C)(C)C + O	-219
4-cyanophenyl	CCCSCc1ccc(C#N)cc1	CCCS(=O)Cc1ccc(C#N)cc1 + O	-218
oxiranyl	CCCSCC1CO1	CCCS(=O)CC1CO1 + O	-216
acetyl	CCCSCC(C)=O	CCCS(=O)CC(C)=O + O	-216
vinyl	C=CCSCCC	C=CCS(=O)CCC + O	-215
methoxycarbonyl	CCCSCC(=O)OC	CCCS(=O)CC(=O)OC + O	-213
cyano	CCCSCC#N	CCCS(=O)CC#N + O	-213
dimethylamino	CCCSCN(C)C	CCCS(=O)CN(C)C + O	-211
bromo	CCCSCBr	CCCS(=O)CBr + O	-210
chloro	CCCSCCl	CCCS(=O)CCl + O	-210
formyl	CCCSCC=O	CCCS(=O)CC=O + O	-207
trifluoromethyl	CCCSCC(F)(F)F	CCCS(=O)CC(F)(F)F + O	-205
methylsulfonyl	CCCSCS(C)(=O)=O	CCCS(=O)CS(C)(=O)=O + O	-205
methoxy	CCCSCOC	CCCS(=O)COC + O	-204
acetoxy	CCCSCOC(C)=O	CCCS(=O)COC(C)=O + O	-203
nitro	CCCSC[N+](=O)[O-]	CCCS(=O)C[N+](=O)[O-] + O	-199
fluoro	CCCSCF	CCCS(=O)CF + O	-198